Geometry (computed, isolated molecules, Å, at the energy minimum)

12
C3H7ClS
C -1.291 0.710 -0.208
H -1.848 0.888 0.705
Cl -2.011 1.745 -1.479
H 0.716 0.929 -0.966
H 0.281 2.078 0.297
H 1.620 -2.215 1.016
C 1.085 -1.532 0.362
S 0.944 0.030 1.248
H 0.112 -1.960 0.134
C 0.173 1.045 -0.028
H 1.657 -1.400 -0.554
H -1.437 -0.317 -0.527
SMILES: CSCCCl

20
C5H13NS
H -3.012 1.286 -0.123
H 4.143 0.373 -1.158
H -2.505 0.098 -1.340
H -0.297 -1.100 -0.935
H -1.655 1.650 -1.193
S 2.585 -1.080 -0.150
C 1.050 -0.596 0.664
H -2.797 -0.279 1.592
C -2.148 0.860 -0.630
H 0.769 -1.460 1.264
C -1.906 -0.708 1.137
H -1.262 -1.066 1.936
H -2.212 -1.569 0.522
C -0.052 -0.222 -0.314
H 0.319 0.552 -0.987
C 3.171 0.532 -0.698
H 3.286 1.204 0.150
H 2.506 0.977 -1.435
N -1.230 0.311 0.353
H 1.246 0.234 1.345
SMILES: CSCCN(C)C